Geometry and vibrations of C=C[C@H](Br)OC(=O)CCC(=O)O, C7H9BrO4, calculated (gas phase, Å, at the energy minimum)

Vibrational wavenumbers, cm⁻¹: 3, 37, 43, 67, 88, 102, 152, 199, 246, 269, 308, 337, 386, 506, 516, 527, 565, 632, 646, 668, 709, 770, 830, 909, 952, 966, 973, 1005, 1013, 1025, 1083, 1150, 1166, 1194, 1221, 1243, 1263, 1320, 1326, 1384, 1414, 1436, 1456, 1462, 1471, 1689, 1808, 1811, 3069, 3077, 3121, 3139, 3142, 3161, 3188, 3258, 3774
Zero-point energy: 4.294 eV
Entropy at 298.15 K (vibrations below 60 cm^-1 counted as 60): 487.1 J/(mol K)
Rotational constants (GHz): 1.617, 0.292, 0.264

21
C=C[C@H](Br)OC(=O)CCC(=O)O
C -1.987 0.552 -1.899
C -2.553 -0.545 -1.402
C -2.188 -1.136 -0.087
Br -3.799 -1.393 0.993
O -1.328 -0.297 0.649
C -0.046 -0.713 0.771
O 0.391 -1.715 0.275
C 0.739 0.233 1.639
C 2.185 0.306 1.191
C 2.294 0.923 -0.176
O 1.363 1.296 -0.843
O 3.571 1.020 -0.583
H -1.223 1.093 -1.360
H -2.274 0.916 -2.874
H -3.305 -1.093 -1.954
H -1.754 -2.126 -0.182
H 0.264 1.210 1.623
H 0.682 -0.151 2.658
H 2.786 0.896 1.882
H 2.631 -0.687 1.145
H 3.549 1.411 -1.466